## Geometry and vibrations (calculated, gas phase, Å, at the energy minimum)

### CN[C@@H]1CCN([C@H](C)c2ccn[nH]2)CN1, C10H19N5

34
C10H19N5
H 0.58 2.24 -2.38
C 0.57 -0.68 -1.48
H 0.07 -2.88 0.13
C 1.29 -3.76 2.32
C -2.37 3.04 0.06
C -0.93 1.23 -1.20
H -1.05 0.38 1.22
H -2.55 4.76 1.50
H -1.09 2.59 -2.85
N -0.24 2.91 0.48
H 2.09 -4.33 2.79
H 1.02 -0.63 1.71
H 0.72 2.59 0.53
N 0.04 0.32 -0.56
C -1.96 4.01 1.00
H 0.83 -3.10 3.05
C -0.41 1.80 -2.52
H 1.89 -2.39 -1.44
C 0.90 -2.24 0.46
H -1.87 0.70 -1.40
H -1.43 -1.01 0.18
H -0.25 -1.28 -1.92
H -0.36 1.04 -3.30
H 1.09 -0.19 -2.30
N -0.66 3.92 1.26
N 1.84 -3.06 1.16
N 0.28 -1.21 1.31
H 2.42 -1.03 -0.44
H -3.36 2.87 -0.33
C -0.61 -0.37 0.56
C -1.22 2.34 -0.25
H 2.65 -2.51 1.43
C 1.54 -1.61 -0.76
H 0.53 -4.46 1.97

Frequencies (harmonic, cm-1): 44, 53, 72, 90, 117, 168, 176, 205, 222, 262, 276, 285, 302, 359, 402, 435, 458, 489, 505, 548, 582, 638, 685, 713, 726, 734, 797, 801, 829, 887, 890, 936, 942, 964, 991, 1013, 1026, 1047, 1052, 1080, 1094, 1107, 1123, 1134, 1153, 1161, 1172, 1184, 1217, 1229, 1239, 1254, 1285, 1301, 1305, 1324, 1340, 1361, 1375, 1384, 1391, 1405, 1412, 1428, 1456, 1457, 1475, 1488, 1496, 1496, 1500, 1507, 1508, 1512, 1518, 1533, 1608, 2912, 2936, 2941, 3009, 3022, 3028, 3044, 3088, 3096, 3106, 3111, 3124, 3127, 3136, 3251, 3267, 3483, 3516, 3673
Zero-point energy: 793.2 kJ/mol
Entropy at 298.15 K (vibrations below 60 cm^-1 counted as 60): 499.7 J/(mol K)
Rotational constants (GHz): 1.233, 0.313, 0.272

### CN[C@@H]1CCN[C@@H](C)[C@@H](OC(=O)c2cccnn2)[C@](NC)(NO)C1, C15H26N6O3

50
C15H26N6O3
H 1.21 -1.42 -4.17
O 0.26 1.11 1.26
O 1.31 0.27 3.08
O 0.88 -2.30 1.89
N -0.32 -1.65 1.47
C -1.00 3.04 2.68
N -1.46 -0.70 -0.29
H 2.18 -1.19 -2.74
H -1.78 -3.70 -3.08
H -2.03 4.46 5.54
C 1.18 -1.06 -3.14
H 1.17 -1.73 2.61
H -3.35 -0.01 0.22
H 2.57 2.55 -1.40
H -2.28 4.73 3.06
H -0.98 -2.41 1.32
H -0.02 0.56 -3.88
C 0.81 0.42 -3.20
H -1.36 -0.23 -1.19
C -0.12 -1.03 0.15
C 0.20 -1.95 -2.37
H 1.55 -2.13 -0.69
N -0.15 1.97 4.66
H -2.09 1.19 0.52
C -0.88 -4.14 -2.66
C 0.88 0.13 0.40
N 0.25 -3.28 -2.99
C 0.48 -2.05 -0.85
N 0.39 0.95 -1.90
C 2.06 2.16 -0.52
H 2.18 0.16 -1.23
N -0.80 2.83 5.42
H 0.12 1.92 -2.00
H 1.32 2.89 -0.20
H -1.05 -4.28 -1.58
H 1.11 -3.74 -2.72
H 0.06 -3.01 -0.53
C -1.67 3.94 3.48
H 1.73 -0.28 0.94
H -0.82 -1.60 -2.54
C -0.25 2.06 3.33
C -2.32 0.12 0.56
H -0.73 -5.11 -3.11
C -1.54 3.79 4.85
H -1.05 3.07 1.60
H 2.79 2.05 0.28
H 1.67 0.97 -3.62
C 1.40 0.83 -0.85
H -2.26 -0.20 1.59
C 0.53 1.03 2.57

Frequencies (harmonic, cm-1): 22, 29, 38, 56, 89, 91, 102, 123, 127, 146, 154, 166, 179, 180, 200, 230, 239, 256, 258, 275, 291, 307, 314, 323, 344, 348, 367, 370, 406, 424, 437, 454, 460, 492, 514, 535, 545, 567, 633, 659, 706, 712, 731, 736, 766, 771, 793, 810, 826, 846, 865, 891, 895, 907, 947, 958, 972, 987, 999, 1003, 1016, 1026, 1033, 1059, 1065, 1070, 1088, 1094, 1100, 1111, 1129, 1138, 1155, 1160, 1167, 1169, 1172, 1178, 1189, 1216, 1224, 1230, 1245, 1262, 1279, 1304, 1309, 1326, 1344, 1348, 1368, 1383, 1387, 1400, 1404, 1410, 1417, 1421, 1423, 1450, 1461, 1465, 1474, 1490, 1494, 1500, 1500, 1504, 1508, 1508, 1509, 1514, 1518, 1525, 1556, 1602, 1618, 1795, 2957, 2983, 3014, 3028, 3035, 3036, 3060, 3062, 3072, 3075, 3083, 3088, 3093, 3100, 3115, 3118, 3122, 3144, 3195, 3211, 3232, 3481, 3502, 3531, 3545, 3745
Zero-point energy: 1126.3 kJ/mol
Entropy at 298.15 K (vibrations below 60 cm^-1 counted as 60): 667.2 J/(mol K)
Rotational constants (GHz): 0.488, 0.139, 0.128

### CN[C@@H]1CCN[C@H](C)[C@@H](OC(=O)c2cccnn2)[C@@](NC)(NO)C1, C15H26N6O3

50
C15H26N6O3
C 1.39 -0.81 2.92
H -0.18 0.07 -4.09
H -3.25 0.51 -0.59
C 0.67 0.12 -1.38
H -3.61 -3.08 -1.72
H 1.19 -1.81 -1.78
C 0.88 0.08 -3.84
H 3.20 -0.77 -0.48
C 0.23 2.43 -0.13
H -0.86 -1.00 0.53
C 1.93 -2.09 4.82
H 2.06 1.34 -0.31
C 1.00 1.10 -0.24
H 2.10 0.95 -2.50
H 0.29 4.44 -0.86
C 2.35 -1.49 3.66
H 3.37 -1.51 3.31
H 0.47 2.77 0.89
C 0.58 -1.96 5.14
H -0.77 -1.16 -2.23
C -1.94 1.56 0.72
H -4.12 -1.45 -1.29
N 1.44 -1.11 -1.09
H -1.60 -2.78 -0.65
N 0.10 -0.72 3.27
H 1.39 0.62 -4.64
O 2.83 -0.88 -1.37
H -2.88 -1.69 -2.53
H 2.60 -2.63 5.47
N -1.20 2.28 -0.32
H -1.30 1.35 1.58
H -3.14 -0.19 1.03
H -2.75 2.19 1.08
H -1.59 3.21 -0.44
N -0.30 -1.30 4.40
H 0.51 3.21 -2.13
O 2.96 -0.14 1.28
H 1.83 3.59 -1.01
H 0.17 -2.40 6.04
O 0.79 0.44 1.04
H 1.25 -0.95 -3.84
C 1.80 -0.14 1.64
C -3.26 -2.06 -1.57
N 1.10 0.81 -2.59
C -2.55 0.26 0.22
C -0.79 -0.32 -1.53
C -1.56 -0.79 -0.27
N -2.28 -2.06 -0.49
C 0.75 3.48 -1.10
H -1.32 0.49 -2.02

Frequencies (harmonic, cm-1): 24, 29, 46, 67, 86, 94, 108, 121, 136, 155, 163, 170, 192, 205, 216, 224, 228, 244, 254, 279, 288, 317, 325, 352, 356, 361, 364, 371, 387, 430, 441, 444, 468, 495, 533, 536, 575, 596, 628, 634, 668, 718, 725, 734, 767, 769, 790, 808, 819, 847, 852, 895, 900, 913, 918, 964, 977, 981, 994, 1007, 1011, 1021, 1033, 1042, 1051, 1064, 1074, 1097, 1102, 1110, 1130, 1142, 1151, 1156, 1166, 1168, 1174, 1181, 1191, 1195, 1219, 1229, 1255, 1273, 1300, 1324, 1335, 1343, 1352, 1359, 1373, 1389, 1395, 1404, 1408, 1414, 1419, 1420, 1436, 1458, 1459, 1475, 1477, 1484, 1488, 1496, 1504, 1506, 1507, 1508, 1513, 1522, 1529, 1533, 1547, 1601, 1625, 1749, 2926, 2970, 2981, 3015, 3022, 3035, 3038, 3071, 3076, 3082, 3091, 3092, 3107, 3115, 3123, 3126, 3133, 3157, 3195, 3212, 3227, 3504, 3510, 3521, 3564, 3704
Zero-point energy: 1127.3 kJ/mol
Entropy at 298.15 K (vibrations below 60 cm^-1 counted as 60): 661.3 J/(mol K)
Rotational constants (GHz): 0.322, 0.187, 0.165

### CN[C@@H]1CCN[C@H](CO)C1, C7H16N2O

26
C7H16N2O
N -1.40 -1.89 0.27
H -1.88 -3.89 0.58
C -0.19 2.65 -1.34
H 1.49 3.38 -0.83
C -0.82 0.31 -0.59
H -0.92 3.07 -0.63
H -1.33 0.11 -1.54
H 2.12 0.59 1.91
H -0.70 2.51 -2.29
H 0.98 -1.62 1.63
H -1.56 0.73 0.10
H -0.51 -3.32 1.51
C 0.30 1.32 -0.81
C -1.00 -3.26 0.54
N 1.06 1.58 0.42
C 0.51 -0.70 1.25
C 1.59 0.35 0.99
H 2.33 -0.05 0.29
H 0.43 2.00 1.09
O 0.88 3.54 -1.55
H 1.02 0.91 -1.53
H -2.03 -1.88 -0.53
H -0.18 -0.34 2.02
H -0.31 -3.66 -0.21
H 0.40 -1.44 -0.75
C -0.29 -0.99 -0.01

Frequencies (harmonic, cm-1): 71, 109, 132, 145, 203, 241, 257, 300, 323, 379, 448, 459, 484, 520, 548, 608, 792, 816, 821, 874, 918, 948, 976, 1000, 1012, 1079, 1087, 1108, 1123, 1135, 1143, 1167, 1185, 1189, 1227, 1231, 1275, 1286, 1308, 1338, 1352, 1368, 1380, 1391, 1397, 1409, 1455, 1461, 1476, 1490, 1494, 1497, 1502, 1508, 1524, 1528, 2903, 2967, 2972, 3012, 3024, 3028, 3037, 3062, 3080, 3088, 3093, 3096, 3129, 3461, 3516, 3759
Zero-point energy: 626.4 kJ/mol
Entropy at 298.15 K (vibrations below 60 cm^-1 counted as 60): 415.4 J/(mol K)
Rotational constants (GHz): 2.937, 0.693, 0.590

### CN[C@@H]1CCN[C@@H](NC(=O)c2nnn[nH]2)N1, C7H14N8O

30
C7H14N8O
C -0.25 0.18 2.45
H -2.97 -1.20 -1.41
H 2.03 1.60 -1.80
H -0.39 0.97 -0.17
H 2.19 1.06 -3.47
N 0.23 0.96 -2.64
C -2.04 -0.63 -1.36
O -1.38 0.63 2.50
C 0.29 -0.44 -2.30
H 1.42 2.61 -3.11
N -1.42 -0.87 -0.06
N 0.08 0.39 4.90
C -1.09 -1.09 -2.45
H -2.05 -0.55 0.68
N 0.39 -0.23 1.35
C -0.20 -0.09 0.03
N 1.78 -0.40 3.84
H -2.29 0.43 -1.51
H -0.29 1.06 -3.51
C 0.55 0.05 3.70
H 0.94 -1.54 -0.73
H 1.35 -0.52 1.42
H 1.02 -0.98 -2.92
N 2.04 -0.31 5.17
H -0.82 0.77 5.13
C 1.54 1.58 -2.77
H -0.96 -2.17 -2.38
N 0.78 -0.55 -0.92
N 1.03 0.16 5.81
H -1.50 -0.87 -3.44

Frequencies (harmonic, cm-1): 35, 37, 70, 79, 104, 132, 153, 182, 218, 232, 262, 288, 316, 349, 392, 447, 499, 529, 534, 561, 598, 636, 683, 692, 742, 793, 801, 828, 872, 883, 889, 940, 961, 1004, 1007, 1029, 1070, 1079, 1092, 1096, 1105, 1134, 1140, 1151, 1163, 1199, 1202, 1242, 1258, 1272, 1278, 1324, 1354, 1367, 1384, 1394, 1402, 1415, 1455, 1473, 1476, 1488, 1494, 1500, 1512, 1521, 1534, 1542, 1617, 1739, 2955, 2979, 2990, 3022, 3041, 3090, 3099, 3099, 3145, 3480, 3505, 3547, 3600, 3654
Zero-point energy: 654.7 kJ/mol
Entropy at 298.15 K (vibrations below 60 cm^-1 counted as 60): 507.0 J/(mol K)
Rotational constants (GHz): 1.266, 0.240, 0.220

### CN[C@@H]1CCN[C@H](NC(=O)c2nnn[nH]2)N1, C7H14N8O

30
C7H14N8O
N 0.13 -0.88 1.51
O -2.10 -1.19 1.95
N 0.03 0.44 -3.00
N 0.02 -0.17 -0.75
C 1.00 2.37 0.10
H -1.04 1.46 -1.47
H 0.60 2.11 -4.12
N 0.43 -4.31 3.83
C -0.93 -1.51 2.04
C -0.06 0.97 -1.66
H 2.00 1.53 -1.62
H 0.91 2.88 -1.98
H 0.90 -0.63 -0.93
H 1.05 -1.27 1.64
H -0.33 0.90 -4.99
N 0.64 -3.22 3.06
C -0.56 -2.71 2.83
H -0.64 -0.32 -3.06
C 1.04 1.99 -1.37
C -0.24 1.42 -4.04
H 0.08 2.93 0.30
H 1.05 1.42 1.90
N -0.83 -4.48 4.07
N -1.46 -3.48 3.45
C -0.01 0.26 0.63
H -0.99 0.69 0.82
H -2.46 -3.37 3.48
H -1.15 2.00 -3.87
H 1.84 3.02 0.35
N 1.09 1.17 0.92

Frequencies (harmonic, cm-1): 30, 32, 57, 83, 92, 140, 149, 198, 232, 234, 254, 282, 313, 354, 418, 453, 475, 510, 533, 562, 594, 624, 640, 687, 742, 801, 812, 830, 862, 877, 905, 942, 969, 1004, 1027, 1037, 1070, 1078, 1088, 1100, 1129, 1138, 1150, 1158, 1180, 1206, 1224, 1238, 1253, 1259, 1274, 1330, 1341, 1347, 1376, 1389, 1402, 1422, 1461, 1475, 1478, 1482, 1491, 1497, 1508, 1515, 1527, 1546, 1612, 1757, 2914, 2960, 2974, 3024, 3047, 3089, 3101, 3104, 3135, 3471, 3513, 3524, 3589, 3654
Zero-point energy: 654.1 kJ/mol
Entropy at 298.15 K (vibrations below 60 cm^-1 counted as 60): 508.5 J/(mol K)
Rotational constants (GHz): 1.340, 0.214, 0.204